Reaction enthalpies from bond strengths (computed, gas phase, 298.15 K, bond dissociation enthalpies in kJ/mol, ±2 kJ/mol)

CC(C)(CO)CF + F → CF + CC(CO)CF: ΔH 70 kJ/mol
  broken: C-C in CC(C)(CO)CF 371, F-H in F 570
  formed: C-F in CF 461, C-H in CC(CO)CF 410

CC(C)(CS(C)(=O)=O)[N+](=O)[O-] + N → N[N+](=O)[O-] + CC(C)CS(C)(=O)=O: ΔH 76 kJ/mol
  broken: N-C in CC(C)(CS(C)(=O)=O)[N+](=O)[O-] 237, N-H in N 449
  formed: N-N in N[N+](=O)[O-] 215, C-H in CC(C)CS(C)(=O)=O 395